Electron affinities of radicals, calculated (isolated molecules, 298.15 K, machine-learned potential, ±0.5 kcal/mol):

radical	anion	electron affinity (kcal/mol)
CC(=O)C[C](N)C(=O)O	CC(=O)C[C-](N)C(=O)O	29.8
[CH2]C(=O)CC(N)C(=O)O	[CH2-]C(=O)CC(N)C(=O)O	56.2
[CH2]C(=O)C(O)C(=O)OCS	[CH2-]C(=O)C(O)C(=O)OCS	61.2
CC(=O)C(O)C(=O)OC[S]	CC(=O)C(O)C(=O)OC[S-]	66.3
CC(=O)C([O])C(=O)OCS	CC(=O)C([O-])C(=O)OCS	67.3
[C]#CC(=O)C=CC=C	[C-]#CC(=O)C=CC=C	86.5
CC(=O)CC(N)C([O])=O	CC(=O)CC(N)C(=O)[O-]	87.9